# Computed bonds broken and formed (isolated molecules, 298.15 K, bond dissociation enthalpies in kJ/mol, from a machine-learned potential, ±3 kJ/mol)

C#CC(CC(C)=O)C(=O)NCCl + hydrogen chloride, Cl → C#CC(Cl)(CC(C)=O)C(=O)NCCl + hydrogen, [H][H]; broken C-H in C#CC(CC(C)=O)C(=O)NCCl 351, Cl-H in hydrogen chloride, Cl 431; formed C-Cl in C#CC(Cl)(CC(C)=O)C(=O)NCCl 263, H-H in hydrogen, [H][H] 435; ΔH 782 - 698 = 84 kJ/mol

COc1ccc(C=CN(C)CNC(C)=O)cc1 + hydrogen sulfide, S → methanethiol, CS + COc1ccc(C=CN(C)CNC=O)cc1; broken C-C in COc1ccc(C=CN(C)CNC(C)=O)cc1 369, S-H in hydrogen sulfide, S 380; formed C-S in methanethiol, CS 311, C-H in COc1ccc(C=CN(C)CNC=O)cc1 393; ΔH 749 - 704 = 45 kJ/mol